**Calculated conformers of C#C[P@@H]C[N+](=O)[O-] (gas phase, atoms numbered as in the SMILES, hydrogens last, machine-learned potential, ±0.4 kJ/mol)**

conformer: shape | relative energy (kJ/mol)
1: C2-P3-C4-N5 49°; P3-C4-N5-O6 71° | 0.00
2: C2-P3-C4-N5 -179°; P3-C4-N5-O6 150° | 4.79
3: C2-P3-C4-N5 -85°; P3-C4-N5-O6 104° | 9.20